Reaction enthalpies from bond strengths, calculated (gas phase, 298.15 K, bond dissociation enthalpies in kJ/mol, machine-learned potential, ±2 kJ/mol)

O=NOCC(=O)CF + chloromethane, CCl -> CCON=O + O=C(Cl)CF
Broken: C-C in O=NOCC(=O)CF 334.6, C-Cl in chloromethane, CCl 349.7
Formed: C-C in CCON=O 370.6, C-Cl in O=C(Cl)CF 349.8
ΔH = 684.3 - 720.4 = -36.1 kJ/mol